Bond strengths (computed, gas phase, 298.15 K, ±0.5 kcal/mol)

COC=CCC(C)C

| bond | radicals formed | bond dissociation enthalpy (kcal/mol) |
| --- | --- | --- |
| C-O | [CH3] (methyl radical) + CC(C)CC=C[O] | 60.1 |
| C-C | [CH2]C=COC + C[CH]C (isopropyl radical) | 72.8 |
| C-H | COC=C[CH]C(C)C + [H] (hydrogen atom) | 86.4 |
| C-C | C[CH]CC=COC + [CH3] (methyl radical) | 88.8 |
| C-H | COC=CC[C](C)C + [H] (hydrogen atom) | 97.3 |
| C-H | [CH2]OC=CCC(C)C + [H] (hydrogen atom) | 98.1 |
| C-O | C[O] (methoxy radical) + [CH]=CCC(C)C | 100.3 |
| C-C | [CH]=COC + [CH2]C(C)C | 101.6 |
| C-H | [CH2]C(C)CC=COC + [H] (hydrogen atom) | 101.6 |
| C-H | CO[C]=CCC(C)C + [H] (hydrogen atom) | 109.3 |
| C-H | COC=[C]CC(C)C + [H] (hydrogen atom) | 109.5 |

COC=CCC(N)=O

| bond | radicals formed | bond dissociation enthalpy (kcal/mol) |
| --- | --- | --- |
| C-O | [CH3] (methyl radical) + NC(=O)CC=C[O] | 59.0 |
| C-C | [CH2]C=COC + N[C]=O | 72.7 |
| C-H | COC=C[CH]C(N)=O + [H] (hydrogen atom) | 80.8 |
| C-H | [CH2]OC=CCC(N)=O + [H] (hydrogen atom) | 97.8 |
| C-C | [CH]=COC + [CH2]C(N)=O | 98.8 |
| C-N | COC=CC[C]=O + [NH2] (amino radical) | 99.1 |
| C-O | C[O] (methoxy radical) + [CH]=CCC(N)=O | 101.4 |
| C-H | CO[C]=CCC(N)=O + [H] (hydrogen atom) | 109.5 |
| C-H | COC=[C]CC(N)=O + [H] (hydrogen atom) | 110.0 |
| N-H | COC=CCC([NH])=O + [H] (hydrogen atom) | 112.9 |

COC=CCC1CC1

| bond | radicals formed | bond dissociation enthalpy (kcal/mol) |
| --- | --- | --- |
| C-O | [CH3] (methyl radical) + [O]C=CCC1CC1 | 60.1 |
| C-C | [CH2]C=COC + [CH]1CC1 | 83.2 |
| C-H | COC=C[CH]C1CC1 + [H] (hydrogen atom) | 84.3 |
| C-H | [CH2]OC=CCC1CC1 + [H] (hydrogen atom) | 98.0 |
| C-C | [CH]=COC + [CH2]C1CC1 | 98.5 |
| C-O | C[O] (methoxy radical) + [CH]=CCC1CC1 | 100.3 |
| C-H | COC=CC[C]1CC1 + [H] (hydrogen atom) | 106.6 |
| C-H | COC=CCC1[CH]C1 + [H] (hydrogen atom) | 108.8 |
| C-H | CO[C]=CCC1CC1 + [H] (hydrogen atom) | 109.7 |
| C-H | COC=[C]CC1CC1 + [H] (hydrogen atom) | 109.9 |

COC=CCCC#N

| bond | radicals formed | bond dissociation enthalpy (kcal/mol) |
| --- | --- | --- |
| C-O | [CH3] (methyl radical) + N#CCCC=C[O] | 61.7 |
| C-C | [CH2]C=COC + [CH2]C#N | 68.6 |
| C-H | COC=C[CH]CC#N + [H] (hydrogen atom) | 86.4 |
| C-H | COC=CC[CH]C#N + [H] (hydrogen atom) | 93.4 |
| C-H | [CH2]OC=CCCC#N + [H] (hydrogen atom) | 98.8 |
| C-O | C[O] (methoxy radical) + [CH]=CCCC#N | 100.6 |
| C-C | [CH]=COC + [CH2]CC#N | 103.1 |
| C-H | CO[C]=CCCC#N + [H] (hydrogen atom) | 108.6 |
| C-H | COC=[C]CCC#N + [H] (hydrogen atom) | 110.8 |
| C-C | [CH2]CC=COC + [C]#N | 121.8 |